Conformers (calculated, isolated molecules, atoms numbered as in the SMILES, hydrogens last, from a machine-learned potential, ±0.1 kcal/mol)

Nc1ccc(/C=C\[C@@H](C=O)CCl)cc1:

conformer: shape | relative energy (kcal/mol)
1: H15-N1-C2-C3 -26°; C4-C5-C6-C7 48°; C6-C7-C8-C9 108°; C7-C8-C9-O10 117°; C7-C8-C11-Cl12 66° | 0.00
2: H15-N1-C2-C3 27°; C4-C5-C6-C7 -34°; C6-C7-C8-C9 101°; C7-C8-C9-O10 -118°; C7-C8-C11-Cl12 -62° | 0.61
3: H15-N1-C2-C3 156°; C4-C5-C6-C7 44°; C6-C7-C8-C9 121°; C7-C8-C9-O10 150°; C7-C8-C11-Cl12 -56° | 1.35
4: H15-N1-C2-C3 26°; C4-C5-C6-C7 -136°; C6-C7-C8-C9 120°; C7-C8-C9-O10 147°; C7-C8-C11-Cl12 -55° | 1.38
5: H15-N1-C2-C3 -27°; C4-C5-C6-C7 135°; C6-C7-C8-C9 -28°; C7-C8-C9-O10 145°; C7-C8-C11-Cl12 62° | 1.81

Nc1ccc(/C=C/[C@@H](C=O)c2ccncc2)cc1:

1: H19-N1-C2-C3 157°; C4-C5-C6-C7 177°; C6-C7-C8-C9 117°; C7-C8-C9-O10 -125°; C7-C8-C11-C12 -168° | 0.00
2: H19-N1-C2-C3 -157°; C4-C5-C6-C7 169°; C6-C7-C8-C9 -138°; C7-C8-C9-O10 -2°; C7-C8-C11-C12 110° | 0.01
3: H19-N1-C2-C3 26°; C4-C5-C6-C7 4°; C6-C7-C8-C9 106°; C7-C8-C9-O10 111°; C7-C8-C11-C12 116° | 0.29
4: H19-N1-C2-C3 -26°; C4-C5-C6-C7 176°; C6-C7-C8-C9 126°; C7-C8-C9-O10 11°; C7-C8-C11-C12 -69° | 0.31
5: H19-N1-C2-C3 26°; C4-C5-C6-C7 172°; C6-C7-C8-C9 125°; C7-C8-C9-O10 10°; C7-C8-C11-C12 -69° | 0.36